Bond dissociation enthalpy by substituent (computed, gas phase, 298.15 K, ±2 kJ/mol):

| substituent | molecule | product | bond dissociation enthalpy (kJ/mol) |
| --- | --- | --- | --- |
| cyano | CC(C)(C)c1cccc(C(=O)CC#N)c1 | CC(C)(C)c1cccc([C]=O)c1 + [CH2]C#N | 314 |
| methoxy | COCC(=O)c1cccc(C(C)(C)C)c1 | [CH2]OC + CC(C)(C)c1cccc([C]=O)c1 | 328 |
| carboxy | CC(C)(C)c1cccc(C(=O)CC(=O)O)c1 | CC(C)(C)c1cccc([C]=O)c1 + [CH2]C(=O)O | 331 |
| methoxycarbonyl | COC(=O)CC(=O)c1cccc(C(C)(C)C)c1 | [CH2]C(=O)OC + CC(C)(C)c1cccc([C]=O)c1 | 332 |
| nitro | CC(C)(C)c1cccc(C(=O)C[N+](=O)[O-])c1 | CC(C)(C)c1cccc([C]=O)c1 + [CH2][N+](=O)[O-] | 336 |
| bromo | CC(C)(C)c1cccc(C(=O)CBr)c1 | CC(C)(C)c1cccc([C]=O)c1 + [CH2]Br | 341 |
| fluoro | CC(C)(C)c1cccc(C(=O)CF)c1 | CC(C)(C)c1cccc([C]=O)c1 + [CH2]F | 342 |
| hydroxy | CC(C)(C)c1cccc(C(=O)CO)c1 | CC(C)(C)c1cccc([C]=O)c1 + [CH2]O | 347 |
| trifluoromethyl | CC(C)(C)c1cccc(C(=O)CC(F)(F)F)c1 | CC(C)(C)c1cccc([C]=O)c1 + [CH2]C(F)(F)F | 349 |
| isopropyl | CC(C)CC(=O)c1cccc(C(C)(C)C)c1 | [CH2]C(C)C + CC(C)(C)c1cccc([C]=O)c1 | 353 |
| H | CC(=O)c1cccc(C(C)(C)C)c1 | [CH3] + CC(C)(C)c1cccc([C]=O)c1 | 355 |
| aminomethyl | CC(C)(C)c1cccc(C(=O)CCN)c1 | CC(C)(C)c1cccc([C]=O)c1 + [CH2]CN | 359 |